## Tautomeric equilibria, computed (isolated molecules, 298.15 K, from a machine-learned potential, ±1.5 kJ/mol)

tautomer A: tautomer B | ΔH (A to B) (kJ/mol) | ΔG (A to B) (kJ/mol)
C=C(O)n1nccn1: CC(=O)n1nccn1 | -60.1 | -62.7